## Bond dissociation enthalpy by substituent (computed, isolated molecules, 298.15 K, machine-learned potential, ±3 kJ/mol)

| substituent | molecule | product | bond dissociation enthalpy (kJ/mol) |
| --- | --- | --- | --- |
| aminomethyl | CS(=O)(=O)CNC(=O)c1cccc(CN)c1 | CS(=O)(=O)[CH]NC(=O)c1cccc(CN)c1 + [H] | 391.3 |
| fluoro | CS(=O)(=O)CNC(=O)c1cccc(F)c1 | CS(=O)(=O)[CH]NC(=O)c1cccc(F)c1 + [H] | 388.8 |
| vinyl | C=Cc1cccc(C(=O)NCS(C)(=O)=O)c1 | C=Cc1cccc(C(=O)N[CH]S(C)(=O)=O)c1 + [H] | 388.7 |
| methoxy | COc1cccc(C(=O)NCS(C)(=O)=O)c1 | COc1cccc(C(=O)N[CH]S(C)(=O)=O)c1 + [H] | 391.6 |
| ethynyl | C#Cc1cccc(C(=O)NCS(C)(=O)=O)c1 | C#Cc1cccc(C(=O)N[CH]S(C)(=O)=O)c1 + [H] | 388.8 |
| acetoxy | CC(=O)Oc1cccc(C(=O)NCS(C)(=O)=O)c1 | CC(=O)Oc1cccc(C(=O)N[CH]S(C)(=O)=O)c1 + [H] | 389.7 |
| tert-butyl | CC(C)(C)c1cccc(C(=O)NCS(C)(=O)=O)c1 | CC(C)(C)c1cccc(C(=O)N[CH]S(C)(=O)=O)c1 + [H] | 388.5 |
| carboxy | CS(=O)(=O)CNC(=O)c1cccc(C(=O)O)c1 | CS(=O)(=O)[CH]NC(=O)c1cccc(C(=O)O)c1 + [H] | 392.4 |
| formyl | CS(=O)(=O)CNC(=O)c1cccc(C=O)c1 | CS(=O)(=O)[CH]NC(=O)c1cccc(C=O)c1 + [H] | 389.7 |
| ethyl | CCc1cccc(C(=O)NCS(C)(=O)=O)c1 | CCc1cccc(C(=O)N[CH]S(C)(=O)=O)c1 + [H] | 388.4 |
| H | CS(=O)(=O)CNC(=O)c1ccccc1 | CS(=O)(=O)[CH]NC(=O)c1ccccc1 + [H] | 388.5 |
| bromo | CS(=O)(=O)CNC(=O)c1cccc(Br)c1 | CS(=O)(=O)[CH]NC(=O)c1cccc(Br)c1 + [H] | 389.3 |
| cyclopropyl | CS(=O)(=O)CNC(=O)c1cccc(C2CC2)c1 | CS(=O)(=O)[CH]NC(=O)c1cccc(C2CC2)c1 + [H] | 389.0 |
| trifluoromethyl | CS(=O)(=O)CNC(=O)c1cccc(C(F)(F)F)c1 | CS(=O)(=O)[CH]NC(=O)c1cccc(C(F)(F)F)c1 + [H] | 389.4 |
| methylsulfonyl | CS(=O)(=O)CNC(=O)c1cccc(S(C)(=O)=O)c1 | CS(=O)(=O)[CH]NC(=O)c1cccc(S(C)(=O)=O)c1 + [H] | 389.6 |
| cyano | CS(=O)(=O)CNC(=O)c1cccc(C#N)c1 | CS(=O)(=O)[CH]NC(=O)c1cccc(C#N)c1 + [H] | 389.2 |
| hydroxy | CS(=O)(=O)CNC(=O)c1cccc(O)c1 | CS(=O)(=O)[CH]NC(=O)c1cccc(O)c1 + [H] | 388.4 |
| acetyl | CC(=O)c1cccc(C(=O)NCS(C)(=O)=O)c1 | CC(=O)c1cccc(C(=O)N[CH]S(C)(=O)=O)c1 + [H] | 388.4 |
| mercapto | CS(=O)(=O)CNC(=O)c1cccc(S)c1 | CS(=O)(=O)[CH]NC(=O)c1cccc(S)c1 + [H] | 390.1 |
| methyl | Cc1cccc(C(=O)NCS(C)(=O)=O)c1 | Cc1cccc(C(=O)N[CH]S(C)(=O)=O)c1 + [H] | 388.5 |

| substituent | molecule | product | bond dissociation enthalpy (kJ/mol) |
| --- | --- | --- | --- |
| cyclopropyl | FC(Cl)C1CC1 | F[C](Cl)C1CC1 + [H] | 406.1 |
| tert-butyl | CC(C)(C)C(F)Cl | CC(C)(C)[C](F)Cl + [H] | 411.7 |
| dimethylamino | CN(C)C(F)Cl | CN(C)[C](F)Cl + [H] | 412.4 |
| carboxymethyl | O=C(O)CC(F)Cl | O=C(O)C[C](F)Cl + [H] | 416.0 |
| trimethylsilyl | C[Si](C)(C)C(F)Cl | C[Si](C)(C)[C](F)Cl + [H] | 385.1 |
| difluoromethyl | FC(F)C(F)Cl | F[C](Cl)C(F)F + [H] | 413.0 |
| dimethylphosphino | CP(C)C(F)Cl | CP(C)[C](F)Cl + [H] | 392.8 |
| aminomethyl | NCC(F)Cl | NC[C](F)Cl + [H] | 412.7 |
| 4-aminophenyl | Nc1ccc(C(F)Cl)cc1 | Nc1ccc([C](F)Cl)cc1 + [H] | 371.8 |
| amino | NC(F)Cl | N[C](F)Cl + [H] | 406.3 |
| fluoro | FC(F)Cl | F[C](F)Cl + [H] | 425.4 |
| methoxy | COC(F)Cl | CO[C](F)Cl + [H] | 414.9 |
| propynyl | CC#CC(F)Cl | CC#C[C](F)Cl + [H] | 373.7 |
| 4-methylphenyl | Cc1ccc(C(F)Cl)cc1 | Cc1ccc([C](F)Cl)cc1 + [H] | 371.4 |
| trifluoromethoxy | FC(Cl)OC(F)(F)F | F[C](Cl)OC(F)(F)F + [H] | 421.7 |
| vinyl | C=CC(F)Cl | C=C[C](F)Cl + [H] | 360.2 |
| 4-nitrophenyl | O=[N+]([O-])c1ccc(C(F)Cl)cc1 | O=[N+]([O-])c1ccc([C](F)Cl)cc1 + [H] | 364.5 |
| chloromethyl | FC(Cl)CCl | F[C](Cl)CCl + [H] | 408.4 |
| acetyl | CC(=O)C(F)Cl | CC(=O)[C](F)Cl + [H] | 380.8 |
| cyclobutyl | FC(Cl)C1CCC1 | F[C](Cl)C1CCC1 + [H] | 408.4 |

| substituent | molecule | product | bond dissociation enthalpy (kJ/mol) |
| --- | --- | --- | --- |
| formyl | O=Cc1ccnc(Cc2ccccc2)n1 | O=Cc1[c]cnc(Cc2ccccc2)n1 + [H] | 487.5 |
| bromo | Brc1ccnc(Cc2ccccc2)n1 | Brc1[c]cnc(Cc2ccccc2)n1 + [H] | 484.5 |
| acetoxy | CC(=O)Oc1ccnc(Cc2ccccc2)n1 | CC(=O)Oc1[c]cnc(Cc2ccccc2)n1 + [H] | 480.1 |
| acetamido | CC(=O)Nc1ccnc(Cc2ccccc2)n1 | CC(=O)Nc1[c]cnc(Cc2ccccc2)n1 + [H] | 483.1 |
| aminomethyl | NCc1ccnc(Cc2ccccc2)n1 | NCc1[c]cnc(Cc2ccccc2)n1 + [H] | 478.3 |
| H | c1ccc(Cc2ncccn2)cc1 | [c]1cnc(Cc2ccccc2)nc1 + [H] | 479.3 |
| isopropyl | CC(C)c1ccnc(Cc2ccccc2)n1 | CC(C)c1[c]cnc(Cc2ccccc2)n1 + [H] | 478.0 |
| hydroxy | Oc1ccnc(Cc2ccccc2)n1 | Oc1[c]cnc(Cc2ccccc2)n1 + [H] | 486.4 |
| methylsulfonyl | CS(=O)(=O)c1ccnc(Cc2ccccc2)n1 | CS(=O)(=O)c1[c]cnc(Cc2ccccc2)n1 + [H] | 490.6 |
| cyclopropyl | c1ccc(Cc2nccc(C3CC3)n2)cc1 | [c]1cnc(Cc2ccccc2)nc1C1CC1 + [H] | 478.5 |
| fluoro | Fc1ccnc(Cc2ccccc2)n1 | Fc1[c]cnc(Cc2ccccc2)n1 + [H] | 487.8 |
| carboxy | O=C(O)c1ccnc(Cc2ccccc2)n1 | O=C(O)c1[c]cnc(Cc2ccccc2)n1 + [H] | 490.7 |
| trifluoromethoxy | FC(F)(F)Oc1ccnc(Cc2ccccc2)n1 | FC(F)(F)Oc1[c]cnc(Cc2ccccc2)n1 + [H] | 488.4 |